# Computed enthalpies of isomers of C5H11NOS (gas phase, 298.15 K, ±0.18 kcal/mol)

{"isomer": "CS[C@H]1CO[C@H](N)C1", "delta_h_relative_to_the_lowest_isomer_listed_kcal_per_mol": 0.0}
{"isomer": "CS[C@H]1CO[C@@H](N)C1", "delta_h_relative_to_the_lowest_isomer_listed_kcal_per_mol": 0.0}